Geometry, computed (gas phase, Å, at the energy minimum):

19
C6H7N3O3
N -2.038 -1.042 3.021
H 2.718 -1.886 -2.386
H -2.627 -1.260 3.801
N -1.474 1.337 0.360
H 3.348 -0.512 -3.338
H -0.350 1.980 -1.365
C -0.486 1.257 -0.588
O 1.457 1.006 -2.488
H -1.274 -1.639 2.760
O 1.263 -0.520 -0.835
H -2.181 2.045 0.465
N -0.351 -0.510 0.820
O -3.187 0.863 2.514
C 3.002 -0.837 -2.364
C -2.288 0.067 2.299
C 1.837 0.005 -1.946
C 0.184 0.099 -0.266
C -1.356 0.270 1.172
H 3.802 -0.724 -1.634
SMILES: CC(=O)Oc1c[nH]c(C(N)=O)n1

24
C7H13FO3
C 1.416 0.714 0.392
H -0.435 -2.543 -1.040
H -1.917 -3.886 0.443
O -0.703 1.911 -0.042
H 2.472 0.949 0.254
H -2.421 -2.191 0.443
C -0.683 3.085 0.749
C 0.351 0.621 -1.749
H -0.296 3.930 0.172
O 1.145 -0.543 -1.489
H -1.713 3.287 1.029
H -0.707 0.365 -1.803
H 1.089 2.478 -0.853
O -0.025 -1.159 0.435
H 0.481 -3.155 0.344
C 1.175 -0.710 -0.092
H -0.083 2.956 1.648
C 0.552 1.570 -0.563
C -1.626 -2.876 0.729
H 1.987 -1.409 0.119
F 1.106 0.903 1.714
H 0.684 1.030 -2.698
C -0.338 -2.491 0.046
H -1.511 -2.837 1.810
SMILES: CCO[C@H]1OC[C@@H](OC)[C@H]1F